## Isomers (computed, isolated molecules, 298.15 K, ±0.01 eV)

### C11H11NO4

isomer: relative enthalpy (eV)
- C=C(CO/C=C/[N+](=O)[O-])Oc1ccccc1: 0.000
- C=C(CO/C=C\[N+](=O)[O-])Oc1ccccc1: 0.142

### C6H11O4P

- O=P(O)(O)O/C=C\CC1CC1: 0.000
- O=P(O)(O)O/C=C/CC1CC1: 0.012